**Conformers (computed, isolated molecules, atoms numbered as in the SMILES, hydrogens last, from a machine-learned potential, ±0.4 kJ/mol)**

NCCOc1ccccc1

conformer	shape	energy above the lowest (kJ/mol)
1	H11-N1-C2-C3 63°; N1-C2-C3-O4 -66°; C2-C3-O4-C5 179°; C3-O4-C5-C6 -1°	0.00
2	H11-N1-C2-C3 -55°; N1-C2-C3-O4 62°; C2-C3-O4-C5 -178°; C3-O4-C5-C6 -1°	0.62
3	H11-N1-C2-C3 74°; N1-C2-C3-O4 -178°; C2-C3-O4-C5 178°; C3-O4-C5-C6 -179°	5.25
4	H11-N1-C2-C3 -59°; N1-C2-C3-O4 180°; C2-C3-O4-C5 180°; C3-O4-C5-C6 -180°	5.28
5	H11-N1-C2-C3 -176°; N1-C2-C3-O4 62°; C2-C3-O4-C5 80°; C3-O4-C5-C6 -178°	5.84

C[P@](CNN)c1n[nH]nc1N

conformer	shape	energy above the lowest (kJ/mol)
1	C1-P2-C3-N4 -179°; P2-C3-N4-N5 -74°; C3-N4-N5-H18 -35°; C1-P2-C6-N7 -13°; N9-C10-N11-H21 12°	0.00
2	C1-P2-C3-N4 -33°; P2-C3-N4-N5 178°; C3-N4-N5-H18 -34°; C1-P2-C6-N7 -95°; N9-C10-N11-H21 154°	4.90
3	C1-P2-C3-N4 -43°; P2-C3-N4-N5 -174°; C3-N4-N5-H18 86°; C1-P2-C6-N7 40°; N9-C10-N11-H21 -28°	8.31
4	C1-P2-C3-N4 78°; P2-C3-N4-N5 177°; C3-N4-N5-H18 -31°; C1-P2-C6-N7 29°; N9-C10-N11-H21 -155°	8.60
5	C1-P2-C3-N4 -177°; P2-C3-N4-N5 -179°; C3-N4-N5-H18 157°; C1-P2-C6-N7 2°; N9-C10-N11-H21 -22°	11.86

C=CC[C@@H]1C=C[C@H](Br)C=C1

conformer	shape	energy above the lowest (kJ/mol)
1	C1-C2-C3-C4 -117°; C2-C3-C4-C5 -171°	0.00
2	C1-C2-C3-C4 -124°; C2-C3-C4-C5 59°	0.33
3	C1-C2-C3-C4 -112°; C2-C3-C4-C5 -60°	1.99
4	C1-C2-C3-C4 9°; C2-C3-C4-C5 -165°	4.62
5	C1-C2-C3-C4 0°; C2-C3-C4-C5 65°	7.92

C=CC[C@@H]1C=C[C@@H](Br)C=C1

conformer	shape	energy above the lowest (kJ/mol)
1	C1-C2-C3-C4 -116°; C2-C3-C4-C5 -171°	0.00
2	C1-C2-C3-C4 -121°; C2-C3-C4-C5 61°	1.36
3	C1-C2-C3-C4 -115°; C2-C3-C4-C5 -63°	2.77
4	C1-C2-C3-C4 -11°; C2-C3-C4-C5 -69°	4.51